## Electron affinities of radicals, computed (isolated molecules, 298.15 K, machine-learned potential, ±0.02 eV)

| radical | anion | electron affinity (eV) |
| --- | --- | --- |
| C[Si](C)(C)[CH]C(N)=O | C[Si](C)(C)[CH-]C(N)=O | 2.020 |
| C[Si](C)(C)CC([NH])=O | C[Si](C)(C)CC([NH-])=O | 2.852 |
| [NH]C(=O)CBr | [NH-]C(=O)CBr | 3.212 |
| NC(=O)[CH]Br | NC(=O)[CH-]Br | 1.854 |
| [NH]C(=O)CC(F)F | [NH-]C(=O)CC(F)F | 3.270 |
| NC(=O)[CH]C(F)F | NC(=O)[CH-]C(F)F | 2.382 |
| [NH]C(=O)CC1CO1 | [NH-]C(=O)CC1CO1 | 3.017 |
| [NH]C(=O)C[N+](=O)[O-] | [NH-]C(=O)C[N+](=O)[O-] | 3.589 |
| [NH]C(=O)Cc1cccs1 | [NH-]C(=O)Cc1cccs1 | 3.070 |
| NC(=O)[CH]c1cccs1 | NC(=O)[CH-]c1cccs1 | 1.846 |
| [C]#CCC(=O)N(C)C | [C-]#CCC(=O)N(C)C | 3.225 |
| C#C[CH]C(=O)N(C)C | C#C[CH-]C(=O)N(C)C | 1.889 |
| [C]#CCC(=O)N(C)CC | [C-]#CCC(=O)N(C)CC | 3.275 |
| C#C[CH]C(=O)N(C)CC | C#C[CH-]C(=O)N(C)CC | 1.874 |